Electron affinities of radicals, computed (isolated molecules, 298.15 K, from a machine-learned potential, ±0.6 kcal/mol)

| radical | anion | electron affinity (kcal/mol) |
| --- | --- | --- |
| C=C(C)C(C)C[NH] | C=C(C)C(C)C[NH-] | 20.0 |
| C#CCCC(C[NH])CCl | C#CCCC(C[NH-])CCl | 27.9 |
| C#CCCC(C[NH])Oc1ccccc1 | C#CCCC(C[NH-])Oc1ccccc1 | 31.2 |
| C#CCCC(C[NH])c1ccc(C#N)cc1 | C#CCCC(C[NH-])c1ccc(C#N)cc1 | 34.1 |
| [C]#CCCC(CN)CCl | [C-]#CCCC(CN)CCl | 74.5 |
| [C]#CCCC(CN)Oc1ccccc1 | [C-]#CCCC(CN)Oc1ccccc1 | 77.3 |
| [C]#CCCC(CN)c1ccc(C#N)cc1 | [C-]#CCCC(CN)c1ccc(C#N)cc1 | 78.4 |